Molecules relaxed and distorted, calculated positions (Å). Atoms in the order of the SMILES, hydrogens last

**CC#C[C@@H](CN)CCc1ccccc1**

Relaxed:
atom  x (Å)  y (Å)  z (Å)
C1    1.83   2.78   2.56
C2    1.02   1.67   2.07
C3    0.36   0.74   1.66
C4    -0.46  -0.37  1.19
C5    -0.90  -1.25  2.38
N6    0.18   -1.82  3.17
C7    -1.69  0.12   0.41
C8    -1.34  0.95   -0.83
C9    -0.53  0.17   -1.83
C10   0.86   0.32   -1.90
C11   1.61   -0.44  -2.80
C12   0.98   -1.36  -3.64
C13   -0.40  -1.51  -3.57
C14   -1.14  -0.75  -2.68
H15   2.87   2.49   2.66
H16   1.78   3.62   1.88
H17   1.48   3.11   3.54
H18   0.15   -0.99  0.52
H19   -1.53  -0.66  3.04
H20   -1.51  -2.07  1.99
H21   0.78   -1.08  3.50
H22   0.76   -2.42  2.59
H23   -2.31  0.72   1.08
H24   -2.27  -0.75  0.11
H25   -2.26  1.29   -1.30
H26   -0.78  1.83   -0.52
H27   1.35   1.03   -1.25
H28   2.68   -0.31  -2.85
H29   1.56   -1.94  -4.33
H30   -0.90  -2.22  -4.22
H31   -2.22  -0.88  -2.63

0.53 eV higher:
atom  x (Å)  y (Å)  z (Å)
C1    1.81   2.76   2.59
C2    1.01   1.68   2.06
C3    0.35   0.75   1.63
C4    -0.52  -0.36  1.21
C5    -0.92  -1.26  2.38
N6    0.16   -1.83  3.17
C7    -1.70  0.12   0.40
C8    -1.34  0.91   -0.85
C9    -0.54  0.18   -1.83
C10   0.84   0.29   -1.90
C11   1.60   -0.44  -2.81
C12   0.99   -1.38  -3.65
C13   -0.41  -1.46  -3.58
C14   -1.12  -0.72  -2.66
H15   2.88   2.51   2.67
H16   1.77   3.63   1.89
H17   1.50   3.05   3.54
H18   0.16   -1.00  0.52
H19   -1.56  -0.66  3.03
H20   -1.52  -2.08  2.01
H21   0.78   -1.07  3.52
H22   0.74   -2.40  2.58
H23   -2.32  0.75   1.07
H24   -2.27  -0.76  0.12
H25   -2.29  1.31   -1.25
H26   -0.78  1.82   -0.50
H27   1.38   1.06   -1.26
H28   2.69   -0.30  -2.87
H29   1.54   -1.97  -4.30
H30   -0.88  -2.21  -4.23
H31   -2.24  -0.87  -2.64

**O=[N+]([O-])c1ccc(C2=C[C@@H]2C(F)(F)F)cc1**

Relaxed:
atom  x (Å)  y (Å)  z (Å)
O1    -2.47  -2.81  -2.88
N2    -2.38  -1.60  -2.97
O3    -2.88  -0.91  -3.85
C4    -1.61  -0.90  -1.92
C5    -1.07  -1.64  -0.89
C6    -0.34  -0.98  0.09
C7    -0.18  0.40   0.03
C8    0.57   1.08   1.06
C9    1.10   2.13   1.60
C10   1.29   0.85   2.35
C11   2.62   0.17   2.35
F12   2.48   -1.17  2.46
F13   3.38   0.55   3.39
F14   3.32   0.40   1.24
C15   -0.75  1.13   -1.03
C16   -1.47  0.48   -2.01
H17   -1.20  -2.71  -0.87
H18   0.10   -1.53  0.90
H19   1.30   3.19   1.61
H20   0.74   0.66   3.27
H21   -0.61  2.20   -1.07
H22   -1.92  1.01   -2.84

0.59 eV higher:
atom  x (Å)  y (Å)  z (Å)
O1    -2.49  -2.82  -2.86
N2    -2.40  -1.64  -2.96
O3    -2.88  -0.92  -3.85
C4    -1.62  -0.88  -1.98
C5    -1.06  -1.63  -0.88
C6    -0.35  -0.98  0.08
C7    -0.18  0.39   0.04
C8    0.61   1.06   1.06
C9    1.08   2.16   1.62
C10   1.29   0.84   2.36
C11   2.60   0.19   2.34
F12   2.45   -1.15  2.47
F13   3.41   0.56   3.38
F14   3.34   0.40   1.22
C15   -0.73  1.17   -1.04
C16   -1.44  0.45   -2.01
H17   -1.21  -2.70  -0.86
H18   0.08   -1.52  0.89
H19   1.30   3.18   1.60
H20   0.74   0.68   3.27
H21   -0.62  2.17   -1.07
H22   -1.95  1.03   -2.83